Calculated bond dissociation enthalpies of O=C1NCC1Cl (isolated molecules, 298.15 K, ±0.4 kcal/mol)

| bond | radicals formed | bond dissociation enthalpy (kcal/mol) |
| --- | --- | --- |
| C-Cl | O=C1[CH]CN1 + [Cl] | 82.1 |
| C-H | O=C1NC[C]1Cl + [H] | 96.1 |
| C-H | O=C1N[CH]C1Cl + [H] | 98.0 |
| N-H | O=C1[N]CC1Cl + [H] | 108.5 |